Enthalpies of homolysis (computed, gas phase, 298.15 K, ±0.6 kcal/mol)

C=CC(OCC=CCC(C)=O)[Si](C)(C)C

bond,radicals formed,enthalpy of homolysis (kcal/mol)
C-C,[CH]=C (vinyl radical) + CC(=O)CC=CCO[CH][Si](C)(C)C,93.4
C-O,C=C[CH][Si](C)(C)C + CC(=O)CC=CC[O],70.1
C-O,C=CC([O])[Si](C)(C)C + [CH2]C=CCC(C)=O,60.6
C-C,[CH2]OC(C=C)[Si](C)(C)C + [CH]=CCC(C)=O,99.0
C-C,[CH]=CCOC(C=C)[Si](C)(C)C + [CH2]C(C)=O,96.4
C-C,[CH2]C=CCOC(C=C)[Si](C)(C)C + C[C]=O (acetyl radical),69.5
C-C,C=CC(OCC=CC[C]=O)[Si](C)(C)C + [CH3] (methyl radical),84.8
C-Si,C=C[CH]OCC=CCC(C)=O + C[Si](C)C,70.9
C-Si,C=CC(OCC=CCC(C)=O)[Si](C)C + [CH3] (methyl radical),93.6
C-H,[CH]=CC(OCC=CCC(C)=O)[Si](C)(C)C + [H] (hydrogen atom),112.0
C-H,C=[C]C(OCC=CCC(C)=O)[Si](C)(C)C + [H] (hydrogen atom),107.8
C-H,C=C[C](OCC=CCC(C)=O)[Si](C)(C)C + [H] (hydrogen atom),82.4
C-H,C=CC(O[CH]C=CCC(C)=O)[Si](C)(C)C + [H] (hydrogen atom),81.4
C-H,C=CC(OC[C]=CCC(C)=O)[Si](C)(C)C + [H] (hydrogen atom),109.6
C-H,C=CC(OCC=[C]CC(C)=O)[Si](C)(C)C + [H] (hydrogen atom),109.2
C-H,C=CC(OCC=C[CH]C(C)=O)[Si](C)(C)C + [H] (hydrogen atom),81.6
C-H,[CH2]C(=O)CC=CCOC(C=C)[Si](C)(C)C + [H] (hydrogen atom),98.1
C-H,[CH2][Si](C)(C)C(C=C)OCC=CCC(C)=O + [H] (hydrogen atom),101.7

COc1cccnc1S

bond,radicals formed,enthalpy of homolysis (kcal/mol)
C-O,[CH3] (methyl radical) + [O]c1cccnc1S,60.1
C-O,C[O] (methoxy radical) + Sc1[c]cccn1,102.1
C-S,COc1[c]nccc1 + [SH] (sulfanyl radical),83.5
C-H,[CH2]Oc1cccnc1S + [H] (hydrogen atom),98.2
C-H,COc1[c]ccnc1S + [H] (hydrogen atom),112.3
C-H,COc1c[c]cnc1S + [H] (hydrogen atom),113.5
C-H,COc1cc[c]nc1S + [H] (hydrogen atom),109.1
S-H,COc1cccnc1[S] + [H] (hydrogen atom),86.6

c1nnc2cc3ccc(Sc4ccc5c(c4)CC5)cc3cc2n1

bond,radicals formed,enthalpy of homolysis (kcal/mol)
C-S,[c]1ccc2cc3nncnc3cc2c1 + [S]c1ccc2c(c1)CC2,81.8
C-S,[S]c1ccc2cc3nncnc3cc2c1 + [c]1ccc2c(c1)CC2,81.6
C-H,[c]1nnc2cc3ccc(Sc4ccc5c(c4)CC5)cc3cc2n1 + [H] (hydrogen atom),109.8
C-H,[c]1c2ccc(Sc3ccc4c(c3)CC4)cc2cc2ncnnc12 + [H] (hydrogen atom),115.4
C-H,[c]1cc(Sc2ccc3c(c2)CC3)cc2cc3ncnnc3cc12 + [H] (hydrogen atom),113.5
C-H,[c]1cc2cc3nncnc3cc2cc1Sc1ccc2c(c1)CC2 + [H] (hydrogen atom),113.5
C-H,[c]1cc2c(cc1Sc1ccc3cc4nncnc4cc3c1)CC2 + [H] (hydrogen atom),113.3
C-H,[c]1cc(Sc2ccc3cc4nncnc4cc3c2)cc2c1CC2 + [H] (hydrogen atom),112.8
C-H,[c]1c(Sc2ccc3cc4nncnc4cc3c2)ccc2c1CC2 + [H] (hydrogen atom),113.6
C-H,[CH]1Cc2ccc(Sc3ccc4cc5nncnc5cc4c3)cc21 + [H] (hydrogen atom),93.2
C-H,[CH]1Cc2cc(Sc3ccc4cc5nncnc5cc4c3)ccc21 + [H] (hydrogen atom),92.7
C-H,[c]1c(Sc2ccc3c(c2)CC3)ccc2cc3nncnc3cc12 + [H] (hydrogen atom),114.3
C-H,[c]1c2cc(Sc3ccc4c(c3)CC4)ccc2cc2nncnc12 + [H] (hydrogen atom),115.5

CSC1CC(C(F)(F)Cl)C1NN

bond,radicals formed,enthalpy of homolysis (kcal/mol)
C-S,[CH3] (methyl radical) + NNC1C([S])CC1C(F)(F)Cl,73.7
C-S,C[S] + NNC1[CH]CC1C(F)(F)Cl,75.8
C-C,CSC1C[CH]C1NN + F[C](F)Cl,98.4
C-F,CSC1CC([C](F)Cl)C1NN + [F] (fluorine atom),118.4
C-Cl,CSC1CC([C](F)F)C1NN + [Cl] (chlorine atom),86.8
C-N,CSC1[CH]C(C(F)(F)Cl)C1 + [NH]N,70.5
N-N,CSC1CC(C(F)(F)Cl)C1[NH] + [NH2] (amino radical),64.3
C-H,[CH2]SC1CC(C(F)(F)Cl)C1NN + [H] (hydrogen atom),95.1
C-H,CS[C]1CC(C(F)(F)Cl)C1NN + [H] (hydrogen atom),93.8
C-H,CSC1[CH]C(C(F)(F)Cl)C1NN + [H] (hydrogen atom),101.7
C-H,CSC1C[C](C(F)(F)Cl)C1NN + [H] (hydrogen atom),101.9
C-H,CSC1CC(C(F)(F)Cl)[C]1NN + [H] (hydrogen atom),91.3
N-H,CSC1CC(C(F)(F)Cl)C1[N]N + [H] (hydrogen atom),78.5
N-H,CSC1CC(C(F)(F)Cl)C1N[NH] + [H] (hydrogen atom),80.4

CC(=O)NCNC(=O)c1cccc(OC(C)=O)c1

bond,radicals formed,enthalpy of homolysis (kcal/mol)
C-C,[CH3] (methyl radical) + CC(=O)Oc1cccc(C(=O)NCN[C]=O)c1,89.0
C-N,C[C]=O (acetyl radical) + CC(=O)Oc1cccc(C(=O)NC[NH])c1,98.8
C-N,CC([NH])=O + [CH2]NC(=O)c1cccc(OC(C)=O)c1,92.6
C-N,[CH2]NC(C)=O + CC(=O)Oc1cccc(C([NH])=O)c1,92.6
C-N,CC(=O)NC[NH] + CC(=O)Oc1cccc([C]=O)c1,99.1
C-C,CC(=O)NCN[C]=O + CC(=O)Oc1c[c]ccc1,102.3
C-O,CC(=O)NCNC(=O)c1c[c]ccc1 + CC([O])=O,99.7
C-O,CC(=O)NCNC(=O)c1cccc([O])c1 + C[C]=O (acetyl radical),76.9
C-C,CC(=O)NCNC(=O)c1cccc(O[C]=O)c1 + [CH3] (methyl radical),93.8
C-H,[CH2]C(=O)NCNC(=O)c1cccc(OC(C)=O)c1 + [H] (hydrogen atom),98.3
N-H,CC(=O)[N]CNC(=O)c1cccc(OC(C)=O)c1 + [H] (hydrogen atom),110.0
C-H,CC(=O)N[CH]NC(=O)c1cccc(OC(C)=O)c1 + [H] (hydrogen atom),90.8
N-H,CC(=O)NC[N]C(=O)c1cccc(OC(C)=O)c1 + [H] (hydrogen atom),109.7
C-H,CC(=O)NCNC(=O)c1[c]ccc(OC(C)=O)c1 + [H] (hydrogen atom),111.7
C-H,CC(=O)NCNC(=O)c1c[c]cc(OC(C)=O)c1 + [H] (hydrogen atom),113.1
C-H,CC(=O)NCNC(=O)c1cc[c]c(OC(C)=O)c1 + [H] (hydrogen atom),113.8
C-H,[CH2]C(=O)Oc1cccc(C(=O)NCNC(C)=O)c1 + [H] (hydrogen atom),98.1
C-H,CC(=O)NCNC(=O)c1[c]c(OC(C)=O)ccc1 + [H] (hydrogen atom),111.0

NC(Br)C(=O)OCC1CC1

bond,radicals formed,enthalpy of homolysis (kcal/mol)
C-N,[NH2] (amino radical) + O=C([CH]Br)OCC1CC1,85.9
C-Br,N[CH]C(=O)OCC1CC1 + [Br] (bromine atom),54.3
C-C,N[CH]Br + O=[C]OCC1CC1,88.9
C-O,NC(Br)[C]=O + [O]CC1CC1,102.1
C-O,NC(Br)C([O])=O + [CH2]C1CC1,91.1
C-C,[CH2]OC(=O)C(N)Br + [CH]1CC1,100.0
N-H,[NH]C(Br)C(=O)OCC1CC1 + [H] (hydrogen atom),104.5
C-H,N[C](Br)C(=O)OCC1CC1 + [H] (hydrogen atom),86.8
C-H,NC(Br)C(=O)O[CH]C1CC1 + [H] (hydrogen atom),99.0
C-H,NC(Br)C(=O)OC[C]1CC1 + [H] (hydrogen atom),107.6
C-H,NC(Br)C(=O)OCC1[CH]C1 + [H] (hydrogen atom),109.0

C[Si](C)(C)CC(C#N)S(C)(=O)=O

bond,radicals formed,enthalpy of homolysis (kcal/mol)
C-Si,[CH3] (methyl radical) + C[Si](C)CC(C#N)S(C)(=O)=O,93.5
C-Si,C[Si](C)C + [CH2]C(C#N)S(C)(=O)=O,92.6
C-C,[CH2][Si](C)(C)C + CS(=O)(=O)[CH]C#N,85.2
C-C,C[Si](C)(C)C[CH]S(C)(=O)=O + [C]#N,112.1
C-S,C[Si](C)(C)C[CH]C#N + C[S](=O)=O,57.4
C-S,C[Si](C)(C)CC(C#N)[S](=O)=O + [CH3] (methyl radical),73.1
C-H,[CH2][Si](C)(C)CC(C#N)S(C)(=O)=O + [H] (hydrogen atom),101.2
C-H,C[Si](C)(C)[CH]C(C#N)S(C)(=O)=O + [H] (hydrogen atom),97.5
C-H,C[Si](C)(C)C[C](C#N)S(C)(=O)=O + [H] (hydrogen atom),88.0
C-H,[CH2]S(=O)(=O)C(C#N)C[Si](C)(C)C + [H] (hydrogen atom),104.8

C=CC=C(C(=O)C(C)(C)C)[Si](C)(C)C

bond,radicals formed,enthalpy of homolysis (kcal/mol)
C-C,[CH]=C (vinyl radical) + [CH]=C(C(=O)C(C)(C)C)[Si](C)(C)C,109.0
C-C,C=CC=[C][Si](C)(C)C + CC(C)(C)[C]=O,84.4
C-C,C=CC=C([C]=O)[Si](C)(C)C + C[C](C)C (tert-butyl radical),74.8
C-C,C=CC=C(C(=O)[C](C)C)[Si](C)(C)C + [CH3] (methyl radical),75.3
C-Si,C=CC=[C]C(=O)C(C)(C)C + C[Si](C)C,97.5
C-Si,C=CC=C(C(=O)C(C)(C)C)[Si](C)C + [CH3] (methyl radical),90.2
C-H,[CH]=CC=C(C(=O)C(C)(C)C)[Si](C)(C)C + [H] (hydrogen atom),111.7
C-H,C=[C]C=C(C(=O)C(C)(C)C)[Si](C)(C)C + [H] (hydrogen atom),98.9
C-H,C=C[C]=C(C(=O)C(C)(C)C)[Si](C)(C)C + [H] (hydrogen atom),93.8
C-H,[CH2]C(C)(C)C(=O)C(=CC=C)[Si](C)(C)C + [H] (hydrogen atom),101.0
C-H,[CH2][Si](C)(C)C(=CC=C)C(=O)C(C)(C)C + [H] (hydrogen atom),101.3